Reaction thermochemistry (computed, gas phase, 298.15 K, ±0.4 to 0.7 kcal/mol)

reaction	type	heat of reaction (kcal/mol)	Gibbs energy of reaction (kcal/mol)
O=[N+]([O-])c1nc[nH]n1 + 3 hydrogen ([H][H]) -> Nc1nc[nH]n1 + 2 water (O)	reduction of the nitro group with hydrogen	-122.0	-118.5
O=[N+]([O-])c1nc[nH]n1 + chlorine (ClCl) -> O=[N+]([O-])c1n[nH]c(Cl)n1 + hydrogen chloride (Cl)	chlorination of the aromatic ring	-25.2	-24.7
O=[N+]([O-])c1nc[nH]n1 + nitric acid (O[N+](=O)[O-]) -> O=[N+]([O-])c1n[nH]c([N+](=O)[O-])n1 + water (O)	nitration of the aromatic ring with nitric acid	-18.8	-17.4
C#Cc1cnccc1S + nitric acid (O[N+](=O)[O-]) -> C#Cc1c(S)ccnc1[N+](=O)[O-] + water (O)	nitration of the aromatic ring with nitric acid	-24.3	-23.3
C#Cc1cnccc1S + hydrogen ([H][H]) -> C=Cc1cnccc1S	hydrogenation of the C#C bond to C=C	-39.4	-30.6
C#Cc1cnccc1S + chlorine (ClCl) -> C#Cc1c(S)ccnc1Cl + hydrogen chloride (Cl)	chlorination of the aromatic ring	-29.5	-28.9
C#Cc1cnccc1S + chlorine (ClCl) -> C#Cc1cnc(Cl)cc1S + hydrogen chloride (Cl)	chlorination of the aromatic ring	-30.3	-29.8
C=CC1CCCCC1C + hydrogen chloride (Cl) -> CC1CCCCC1CCCl	addition of hydrogen chloride to the C=C bond	-13.8	-2.9
C=CC1CCCCC1C + bromine (BrBr) -> CC1CCCCC1C(Br)CBr	addition of bromine to the C=C bond	-29.7	-17.8
C=CC1CCCCC1C + water (O) -> CC(O)C1CCCCC1C	addition of water to the C=C bond	-10.1	1.5
C=CC1CCCCC1C + hydrogen bromide (Br) -> CC1CCCCC1CCBr	addition of hydrogen bromide to the C=C bond	-15.5	-5.0
C#CCC(O)CCC=C + bromine (BrBr) -> C#CCC(O)CCC(Br)CBr	addition of bromine to the C=C bond	-28.1	-16.2
C#CCC(O)CCC=C -> C#CCC(=O)CCC=C + hydrogen ([H][H])	loss of hydrogen from the alcohol	16.5	7.5
C#CCC(O)CCC=C -> C#CCC=CCC=C + water (O)	loss of water	12.5	0.9
C#CCC(O)CCC=C + hydrogen chloride (Cl) -> C#CCC(O)CCC(C)Cl	addition of hydrogen chloride to the C=C bond	-17.6	-6.5
ON=CBr + hydrogen chloride (Cl) -> ON=CCl + hydrogen bromide (Br)	exchange of bromine for chlorine	1.3	1.3
ON=CBr + hydrogen ([H][H]) -> ONCBr	hydrogenation of the C=N bond	-18.9	-10.2
CC1CCN(C=O)CC1 + chlorine (ClCl) -> CC1CCN(C=O)C(Cl)C1 + hydrogen chloride (Cl)	chlorination of a saturated carbon	-32.5	-31.9
CC1CCN(C=O)CC1 + chlorine (ClCl) -> CC1(Cl)CCN(C=O)CC1 + hydrogen chloride (Cl)	chlorination of a saturated carbon	-33.5	-32.5
CC1CCN(C=O)CC1 + hydrogen peroxide (OO) -> CC1CCN(C(=O)O)CC1 + water (O)	oxidation of the C(=O)-H group with hydrogen peroxide	-81.9	-80.5